Isomers, calculated (gas phase, 298.15 K, from a machine-learned potential, ±0.9 kJ/mol)

C9H13BrF4N2O3

| isomer | ΔH relative to the lowest isomer listed (kJ/mol) |
| --- | --- |
| NC(=O)[C@H]1CN[C@](F)([C@H](O)Br)CC[C@H]1OC(F)(F)F | 0 |
| NC(=O)[C@H]1CN[C@](F)([C@@H](O)Br)CC[C@H]1OC(F)(F)F | 1 |
| NC(=O)[C@H]1CN[C@](F)([C@H](O)Br)CC[C@@H]1OC(F)(F)F | 6 |
| NC(=O)[C@H]1CN[C@@](F)([C@H](O)Br)CC[C@H]1OC(F)(F)F | 7 |

C6H6BrNO

| isomer | ΔH relative to the lowest isomer listed (kJ/mol) |
| --- | --- |
| N#C[C@H]1CC[C@H](Br)C1=O | 0 |
| N#C[C@H]1CC[C@@H](Br)C1=O | 1 |

C5H9FN2O

| isomer | ΔH relative to the lowest isomer listed (kJ/mol) |
| --- | --- |
| O/N=C\[C@H]1C[C@H](F)CN1 | 0 |
| O/N=C/[C@H]1C[C@H](F)CN1 | 0 |
| O/N=C/[C@H]1C[C@@H](F)CN1 | 3 |
| O/N=C\[C@H]1C[C@@H](F)CN1 | 4 |

C7H9NO3

| isomer | ΔH relative to the lowest isomer listed (kJ/mol) |
| --- | --- |
| C=C/C=C(\N)C(=O)OC(C)=O | 0 |
| C=C/C=C(/N)C(=O)OC(C)=O | 15 |

C12H13Cl2N5OS

| isomer | ΔH relative to the lowest isomer listed (kJ/mol) |
| --- | --- |
| OC[C@H]1CC[C@@H](Cl)[C@H](Cl)[C@@H]1/C=N/c1ncnc2nnsc12 | 0 |
| OC[C@H]1CC[C@H](Cl)[C@H](Cl)[C@@H]1/C=N/c1ncnc2nnsc12 | 5 |
| OC[C@H]1CC[C@H](Cl)[C@H](Cl)[C@@H]1/C=N\c1ncnc2nnsc12 | 10 |
| OC[C@H]1CC[C@H](Cl)[C@H](Cl)[C@H]1/C=N/c1ncnc2nnsc12 | 10 |

C12H15NO2

| isomer | ΔH relative to the lowest isomer listed (kJ/mol) |
| --- | --- |
| COC(=O)[C@H]1CC[C@@H]1c1ccc(N)cc1 | 0 |
| COC(=O)[C@H]1CC[C@H]1c1ccc(N)cc1 | 0 |

C11H16O3

| isomer | ΔH relative to the lowest isomer listed (kJ/mol) |
| --- | --- |
| C=C[C@H](CC(=O)O)C[C@@H](C=C)[C@@H]1CO1 | 0 |
| C=C[C@H](CC(=O)O)C[C@@H](C=C)[C@H]1CO1 | 2 |
| C=C[C@H](CC(=O)O)C[C@H](C=C)[C@H]1CO1 | 4 |
| C=C[C@H](CC(=O)O)C[C@H](C=C)[C@@H]1CO1 | 6 |

C6H9ClO

| isomer | ΔH relative to the lowest isomer listed (kJ/mol) |
| --- | --- |
| O=C[C@H]1CC[C@@H]1CCl | 0 |
| O=C[C@H]1CC[C@H]1CCl | 3 |